## Deprotonation enthalpies, calculated (gas phase, 298.15 K, machine-learned potential, ±0.6 kcal/mol)

### CC(C)CC(=O)c1cccc(C(=O)O)c1

ion formed	atom	deprotonation enthalpy (kcal/mol)
CC(C)CC(=O)c1cccc(C(=O)[O-])c1	O	334.2
CC(C)[CH-]C(=O)c1cccc(C(=O)O)c1	C	354.2

### CS(=O)(=O)C1CNC(COc2nc(N)no2)C1

ion formed	atom	deprotonation enthalpy (kcal/mol)
CS(=O)(=O)C1CNC(COc2nc([NH-])no2)C1	N	347.9
[CH2-]S(=O)(=O)C1CNC(COc2nc(N)no2)C1	C	358.8
CS(=O)(=O)[C-]1CNC(COc2nc(N)no2)C1	C	362.5
CS(=O)(=O)C1C[N-]C(COc2nc(N)no2)C1	N	364.1

### O=CC1CC(c2ccccc2)C(=O)O1

ion formed	atom	deprotonation enthalpy (kcal/mol)
O=CC1C[C-](c2ccccc2)C(=O)O1	C	340.6
O=C[C-]1CC(c2ccccc2)C(=O)O1	C	350.1

### CCNS(=O)(=O)c1cccc(C(C)=O)c1

ion formed	atom	deprotonation enthalpy (kcal/mol)
CC[N-]S(=O)(=O)c1cccc(C(C)=O)c1	N	338.4
[CH2-]C(=O)c1cccc(S(=O)(=O)NCC)c1	C	353.2

### CS(=O)(=O)CC(=O)c1conn1

ion formed	atom	deprotonation enthalpy (kcal/mol)
CS(=O)(=O)[CH-]C(=O)c1conn1	C	328.0
[CH2-]S(=O)(=O)CC(=O)c1conn1	C	352.1

### COC(=O)c1ccc(C(N)=O)nc1

ion formed	atom	deprotonation enthalpy (kcal/mol)
COC(=O)c1ccc(C([NH-])=O)nc1	N	357.7

### NCC(=O)NC[N+](=O)[O-]

ion formed	atom	deprotonation enthalpy (kcal/mol)
NCC(=O)[N-]C[N+](=O)[O-]	N	342.9
N[CH-]C(=O)NC[N+](=O)[O-]	C	363.7